Computed tautomers (isolated molecules, 298.15 K, from a machine-learned potential, ±0.5 kcal/mol)

tautomer A           tautomer B           ΔH (A to B) (kcal/mol)  ΔG (A to B) (kcal/mol)
O=CC1COc2n[nH]cc2C1  O=CC1COc2[nH]ncc2C1  0.9                     0.9
O=CC1COc2n[nH]cc2C1  OC=C1COc2[nH]ncc2C1  7.9                     8.0
O=CC1COc2n[nH]cc2C1  OC=C1COc2n[nH]cc2C1  7.4                     7.6